Proton affinities (computed, gas phase, 298.15 K, ±0.5 kcal/mol)

NCOC(=O)C(N)Br

ion formed,atom,proton affinity (kcal/mol)
NC(Br)C(=O)OC[NH3+],N,210.5
NCOC(=O)C([NH3+])Br,N,207.3
NCOC(=[OH+])C(N)Br,O,201.2

NCOC(=O)C(N)C(N)=O

ion formed,atom,proton affinity (kcal/mol)
NCOC(=O)C([NH3+])C(N)=O,N,225.0
NC(=O)C(N)C(=O)OC[NH3+],N,224.0
NCOC(=O)C(N)C(N)=[OH+],O,219.9